Bonds broken and formed (calculated, isolated molecules, 298.15 K, bond dissociation enthalpies in kcal/mol, from a machine-learned potential, ±0.5 kcal/mol)

N#CCC=C[N+](=O)[O-] + ClCl -> O=[N+]([O-])C=CCl + N#CCCl: ΔH -12.9 kcal/mol
  broken: C-C in N#CCC=C[N+](=O)[O-] 95.1, Cl-Cl in ClCl 57.8
  formed: C-Cl in O=[N+]([O-])C=CCl 94.7, C-Cl in N#CCCl 71.1